Computed conformers (gas phase, atoms numbered as in the SMILES, hydrogens last, ±0.004 eV)

**COC(COc1ccccc1)(OC)C(C)=O**

| conformer | shape | ΔE (eV) |
| --- | --- | --- |
| 1 | C1-O2-C3-C4 53°; O2-C3-C4-O5 53°; C3-C4-O5-C6 -179°; C4-O5-C6-C7 177°; O2-C3-O12-C13 -63° | 0.000 |
| 2 | C1-O2-C3-C4 -175°; O2-C3-C4-O5 -166°; C3-C4-O5-C6 -93°; C4-O5-C6-C7 -6°; O2-C3-O12-C13 63° | 0.056 |
| 3 | C1-O2-C3-C4 60°; O2-C3-C4-O5 58°; C3-C4-O5-C6 -109°; C4-O5-C6-C7 -42°; O2-C3-O12-C13 -62° | 0.094 |
| 4 | C1-O2-C3-C4 47°; O2-C3-C4-O5 48°; C3-C4-O5-C6 -178°; C4-O5-C6-C7 -2°; O2-C3-O12-C13 -64° | 0.129 |
| 5 | C1-O2-C3-C4 -61°; O2-C3-C4-O5 -158°; C3-C4-O5-C6 179°; C4-O5-C6-C7 -180°; O2-C3-O12-C13 58° | 0.140 |

**COC(COc1ccccc1)(OC)[C@H]1CO1**

| conformer | shape | ΔE (eV) |
| --- | --- | --- |
| 1 | C1-O2-C3-C4 176°; O2-C3-C4-O5 174°; C3-C4-O5-C6 -179°; C4-O5-C6-C7 0°; O2-C3-O12-C13 -64° | 0.000 |
| 2 | C1-O2-C3-C4 -165°; O2-C3-C4-O5 177°; C3-C4-O5-C6 -180°; C4-O5-C6-C7 178°; O2-C3-O12-C13 -69° | 0.057 |
| 3 | C1-O2-C3-C4 52°; O2-C3-C4-O5 49°; C3-C4-O5-C6 88°; C4-O5-C6-C7 -154°; O2-C3-O12-C13 -62° | 0.058 |
| 4 | C1-O2-C3-C4 62°; O2-C3-C4-O5 167°; C3-C4-O5-C6 -178°; C4-O5-C6-C7 1°; O2-C3-O12-C13 -65° | 0.074 |

**COC(COc1ccccc1)(OC)[N+](=O)[O-]**

| conformer | shape | ΔE (eV) |
| --- | --- | --- |
| 1 | C1-O2-C3-C4 -44°; O2-C3-C4-O5 74°; C3-C4-O5-C6 177°; C4-O5-C6-C7 4°; O2-C3-O12-C13 -51° | 0.000 |
| 2 | C1-O2-C3-C4 48°; O2-C3-C4-O5 48°; C3-C4-O5-C6 179°; C4-O5-C6-C7 -180°; O2-C3-O12-C13 43° | 0.023 |
| 3 | C1-O2-C3-C4 -49°; O2-C3-C4-O5 -44°; C3-C4-O5-C6 -80°; C4-O5-C6-C7 -37°; O2-C3-O12-C13 -42° | 0.082 |